Reaction enthalpies from bond strengths (computed, isolated molecules, 298.15 K, bond dissociation enthalpies in kcal/mol, ±0.5 kcal/mol):

CC(C)(O)CC(=O)O + F -> CC(C)(O)CF + O=CO; broken C-C in CC(C)(O)CC(=O)O 95.6, F-H in F 136.3; formed C-F in CC(C)(O)CF 114.5, C-H in O=CO 98.4; ΔH 231.9 - 212.9 = 19.0 kcal/mol

COc1cscc1C(C)=O + OO -> COc1cscc1O + CC(=O)O; broken C-C in COc1cscc1C(C)=O 101.6, O-O in OO 50.1; formed C-O in COc1cscc1O 113.4, C-O in CC(=O)O 109.3; ΔH 151.7 - 222.7 = -71.0 kcal/mol

CC(=O)N=CC(N)=O + F -> CC(=O)F + N=CC(N)=O; broken C-N in CC(=O)N=CC(N)=O 76.0, F-H in F 136.3; formed C-F in CC(=O)F 121.7, N-H in N=CC(N)=O 91.7; ΔH 212.3 - 213.4 = -1.1 kcal/mol

NCc1cccc(C(=O)NCCl)c1 + Br -> O=C(NCCl)c1cccc(Br)c1 + CN; broken C-C in NCc1cccc(C(=O)NCCl)c1 96.3, Br-H in Br 87.2; formed C-Br in O=C(NCCl)c1cccc(Br)c1 81.8, C-H in CN 92.7; ΔH 183.5 - 174.5 = 9.0 kcal/mol